# Conformers (calculated, isolated molecules, atoms numbered as in the SMILES, hydrogens last, ±0.004 eV)

## CC(C)[C@H]1CNC(=O)C1

conformer: shape, relative energy (eV)
- 1: C1-C2-C4-C5 58°, 0.000
- 2: C1-C2-C4-C5 70°, 0.056
- 3: C1-C2-C4-C5 174°, 0.070
- 4: C1-C2-C4-C5 -180°, 0.088

## CC(C)N1C[C@H](Br)CC1=O

- 1: C1-C2-N4-C5 -54°, 0.000
- 2: C1-C2-N4-C5 -53°, 0.010
- 3: C1-C2-N4-C5 130°, 0.063
- 4: C1-C2-N4-C5 -141°, 0.066